Electron affinities of radicals (computed, gas phase, 298.15 K, machine-learned potential, ±0.4 kcal/mol):

radical	anion	electron affinity (kcal/mol)
[NH]Cc1nccs1	[NH-]Cc1nccs1	31.1